A distorted molecule, calculated positions (Å), displacements from the relaxed shape (Å), forces (eV/Å, ±0.009) and work on the way back, half of force times distance (eV). Atoms in the order of the SMILES, hydrogens last

**C[S@@](=O)C[C@](C)(N)O**

{"atoms": ["C", "S", "O", "C", "C", "C", "N", "O", "H", "H", "H", "H", "H", "H", "H", "H", "H", "H", "H"],
 "positions": [[0.52, 2.47, 0.6], [1.55, 1.26, -0.24], [2.29, 0.23, 1.04], [0.23, 0.27, -1.0], [-0.2, -0.94, -0.15], [-1.36, -1.64, -0.84], [-0.63, -0.5, 1.16], [0.86, -1.88, -0.12], [1.19, 3.06, 1.22], [-0.23, 1.96, 1.19], [0.06, 3.1, -0.16], [0.62, -0.09, -1.94], [-0.61, 0.94, -1.19], [-1.06, -1.94, -1.85], [-2.22, -0.99, -0.89], [-1.61, -2.54, -0.28], [-1.07, -1.28, 1.64], [0.19, -0.25, 1.7], [1.6, -1.43, 0.31]],
 "displacements": [[0.0, 0.0, 0.0], [0.0, 0.0, 0.0], [0.12, -0.18, 0.21], [0.0, 0.0, 0.0], [0.0, 0.0, 0.0], [0.0, 0.0, 0.0], [0.0, 0.0, 0.0], [0.0, 0.0, 0.0], [0.0, 0.0, 0.0], [0.0, 0.0, 0.0], [0.0, 0.0, 0.0], [0.0, 0.0, 0.0], [0.0, 0.0, 0.0], [0.0, 0.0, 0.0], [0.0, 0.0, 0.0], [0.0, 0.0, 0.0], [0.0, 0.0, 0.0], [0.0, 0.0, 0.0], [0.0, 0.0, 0.0]],
 "forces": [[0.22, -0.08, 0.31], [1.83, -2.59, 3.11], [-2.39, 2.85, -3.56], [0.15, -0.21, 0.1], [0.09, -0.25, 0.14], [-0.02, 0.07, -0.05], [-0.07, 0.09, -0.06], [-0.24, 0.0, -0.19], [-0.03, -0.01, 0.01], [0.01, -0.01, -0.02], [0.04, -0.06, -0.07], [0.04, 0.01, 0.03], [0.07, 0.06, 0.08], [0.0, -0.01, 0.0], [-0.01, -0.01, -0.01], [0.02, 0.01, 0.0], [0.0, 0.0, -0.02], [0.13, -0.02, 0.0], [0.18, 0.18, 0.19]],
 "work": [[0.0], [0.0], [0.77], [0.0], [0.0], [0.0], [0.0], [0.0], [0.0], [0.0], [0.0], [0.0], [0.0], [0.0], [0.0], [0.0], [0.0], [0.0], [0.0]]}

Sum of the work: 0.77 eV. Energy above the relaxed shape: 1.07 eV